Calculated electron affinities of radicals (isolated molecules, 298.15 K, ±2 kJ/mol)

{"radical": "[CH2]S(=O)(=O)c1nc(S)cs1", "anion": "[CH2-]S(=O)(=O)c1nc(S)cs1", "electron_affinity_kj_per_mol": 263}
{"radical": "CS(=O)(=O)c1nc([S])cs1", "anion": "CS(=O)(=O)c1nc([S-])cs1", "electron_affinity_kj_per_mol": 283}